**Calculated electron affinities of radicals (isolated molecules, 298.15 K, ±0.6 kcal/mol)**

radical,anion,electron affinity (kcal/mol)
CC#CC=NOC(=O)[CH]c1ccco1,CC#CC=NOC(=O)[CH-]c1ccco1,46.2
O=C[C]1CC=CC(=O)C1,O=C[C-]1CC=CC(=O)C1,47.4
O=CC1[CH]C(=O)C=CC1,O=CC1[CH-]C(=O)C=CC1,50.3
CC(=O)O[CH]C(=O)c1cccc(O)c1,CC(=O)O[CH-]C(=O)c1cccc(O)c1,53.4
[CH2]C(=O)OCC(=O)c1cccc(O)c1,[CH2-]C(=O)OCC(=O)c1cccc(O)c1,56.6
CC(=O)OCC(=O)c1cccc([O])c1,CC(=O)OCC(=O)c1cccc([O-])c1,63.9
N#CC([O])(CCc1ccccc1)C(N)=O,N#CC([O-])(CCc1ccccc1)C(N)=O,81.4
[C]#CCSc1conn1,[C-]#CCSc1conn1,84.9
N#CC(O)(CCc1ccccc1)C([NH])=O,N#CC(O)(CCc1ccccc1)C([NH-])=O,90.5